**Heats of reaction (computed, gas phase, 298.15 K, machine-learned potential, ±0.03 eV)**

| reaction | type | heat of reaction (eV) | Gibbs energy of reaction (eV) |
| --- | --- | --- | --- |
| COC(=O)c1cccc(C(=O)CC#N)c1 + chlorine (ClCl) -> COC(=O)c1cccc(C(=O)C(Cl)C#N)c1 + hydrogen chloride (Cl) | chlorination of a saturated carbon | -0.900 | -0.869 |
| COC(=O)c1cccc(C(=O)CC#N)c1 + chlorine (ClCl) -> COC(=O)c1cccc(C(=O)CC#N)c1Cl + hydrogen chloride (Cl) | chlorination of the aromatic ring | -0.866 | -0.833 |
| CC(=O)c1coc(O)n1 + methane (C) -> ethane (CC) + O=Cc1coc(O)n1 | exchange of groups with methane | 0.462 | 0.441 |
| CC(=O)c1coc(O)n1 + hydroxylamine (NO) -> CC(=NO)c1coc(O)n1 + water (O) | oxime formation | -0.520 | -0.428 |
| CC(=O)OCC=NCC=O + hydrogen cyanide (C#N) -> CC(=O)OCC=NCC(O)C#N | addition of hydrogen cyanide to the carbonyl group | -0.780 | -0.235 |
| CC(=O)OCC=NCC=O + hydrogen ([H][H]) -> CC(=O)OCCNCC=O | hydrogenation of the C=N bond | -1.058 | -0.618 |
| CS(=O)(=O)c1nc(Br)cc([N+](=O)[O-])n1 + chlorine (ClCl) -> CS(=O)(=O)c1nc(Br)c(Cl)c([N+](=O)[O-])n1 + hydrogen chloride (Cl) | chlorination of the aromatic ring | -0.912 | -0.896 |
| CS(=O)(=O)c1nc(Br)cc([N+](=O)[O-])n1 + chlorine (ClCl) -> O=[N+]([O-])c1cc(Br)nc(S(=O)(=O)CCl)n1 + hydrogen chloride (Cl) | chlorination of a saturated carbon | -0.952 | -0.912 |
| CN(C)C1CCc2c(Cl)cccc2C1 + chlorine (ClCl) -> CN(CCl)C1CCc2c(Cl)cccc2C1 + hydrogen chloride (Cl) | chlorination of a saturated carbon | -1.510 | -1.486 |
| CN(C)C1CCc2c(Cl)cccc2C1 + nitric acid (O[N+](=O)[O-]) -> CN(C)C1CCc2c(Cl)ccc([N+](=O)[O-])c2C1 + water (O) | nitration of the aromatic ring with nitric acid | -1.193 | -1.137 |
| CC(=O)Oc1ccc(-c2ccc(Cl)cc2)s1 + nitric acid (O[N+](=O)[O-]) -> CC(=O)Oc1sc(-c2ccc(Cl)cc2)cc1[N+](=O)[O-] + water (O) | nitration of the aromatic ring with nitric acid | -1.213 | -1.125 |
| CC(=O)Oc1ccc(-c2ccc(Cl)cc2)s1 + water (O) -> acetic acid (CC(=O)O) + Oc1ccc(-c2ccc(Cl)cc2)s1 | hydrolysis of the C(=O)-O bond | -0.069 | -0.146 |
| CC(C)C1C(=O)NC(=O)C1N(C)C + methane (C) -> ethane (CC) + CCC1C(=O)NC(=O)C1N(C)C | exchange of groups with methane | 0.187 | 0.132 |
| CC(C)C1C(=O)NC(=O)C1N(C)C + methane (C) -> CC1C(=O)NC(=O)C1N(C)C + propane (CCC) | exchange of groups with methane | 0.197 | 0.097 |
| Fc1ccc(C2CC2)nc1 + nitric acid (O[N+](=O)[O-]) -> O=[N+]([O-])c1nc(C2CC2)ccc1F + water (O) | nitration of the aromatic ring with nitric acid | -1.029 | -0.976 |
| Fc1ccc(C2CC2)nc1 + chlorine (ClCl) -> Fc1ccc(C2CC2Cl)nc1 + hydrogen chloride (Cl) | chlorination of a saturated carbon | -1.227 | -1.207 |
| O=C(O)N1CC(c2ccccc2)CC1=O + chlorine (ClCl) -> O=C(O)N1C(=O)CC(c2ccccc2)C1Cl + hydrogen chloride (Cl) | chlorination of a saturated carbon | -1.275 | -1.239 |
| O=C(O)N1CC(c2ccccc2)CC1=O + chlorine (ClCl) -> O=C(O)N1CC(c2ccc(Cl)cc2)CC1=O + hydrogen chloride (Cl) | chlorination of the aromatic ring | -1.252 | -1.224 |
| CC(C)N1CCC(C(C)(C)C)CC1 + chlorine (ClCl) -> CC(C)(C)C1CCN(C(C)(C)Cl)CC1 + hydrogen chloride (Cl) | chlorination of a saturated carbon | -1.478 | -1.426 |
| CC(C)N1CCC(C(C)(C)C)CC1 + chlorine (ClCl) -> CC(C)N1CCC(Cl)(C(C)(C)C)CC1 + hydrogen chloride (Cl) | chlorination of a saturated carbon | -1.387 | -1.337 |
| CC(=O)OC1CCN(C(C)=O)CC1 + chlorine (ClCl) -> CC(=O)OC1(Cl)CCN(C(C)=O)CC1 + hydrogen chloride (Cl) | chlorination of a saturated carbon | -1.273 | -1.214 |
| CC(=O)OC1CCN(C(C)=O)CC1 + water (O) -> CC(=O)N1CCC(O)CC1 + acetic acid (CC(=O)O) | hydrolysis of the C(=O)-O bond | 0.176 | 0.113 |
| CN(C)C(O)(O)CCl + methane (C) -> chloromethane (CCl) + CN(C)C(C)(O)O | exchange of groups with methane | 0.131 | 0.063 |
| CN(C)C(O)(O)CCl + methane (C) -> chloroethane (CCCl) + CN(C)C(O)O | exchange of groups with methane | 0.223 | 0.105 |